Geometry, calculated (gas phase, Å, at the energy minimum):

25
C10H11NO3
N -3.4605 2.2071 -1.0924
H 0.9113 2.2261 0.3111
C 1.6423 -1.4272 0.1184
H -1.3596 3.2344 0.1527
H 2.0820 -3.3157 2.1127
C -2.1235 1.6082 -1.0017
C 0.3937 0.4834 -0.8295
C 1.7532 -0.1595 -0.7176
C 1.3968 -2.5172 2.3867
O 1.4715 -2.5031 -0.4081
C 1.7109 -1.2503 1.6150
O -4.3209 1.5815 -1.6932
H 0.3890 -2.8618 2.1653
H 1.4756 -2.3415 3.4575
C -1.1355 2.2853 -0.3074
O -3.6311 3.2946 -0.5614
H 2.1201 -0.4434 -1.7023
H -2.6944 -0.1086 -2.1399
H 1.0314 -0.4354 1.8812
C 0.1262 1.7105 -0.2251
C -1.8937 0.3838 -1.6118
H -0.4264 -1.1323 -1.9785
H 2.7150 -0.8818 1.8465
H 2.4543 0.5366 -0.2583
C -0.6277 -0.1739 -1.5200
SMILES: CCC(=O)Cc1ccc([N+](=O)[O-])cc1

19
C8H9NO
C -2.0570 2.3544 -0.7538
C -0.5785 0.6912 0.4263
C -1.0575 1.2230 -0.9043
C 0.4004 -0.4475 0.4294
C 1.8059 -2.0741 -0.6256
H -1.6191 3.1852 -0.2056
H 2.2108 -2.5376 -1.5156
O -0.9642 1.1597 1.4761
H 0.6108 -0.6690 -1.7129
C 0.8301 -0.9631 1.6491
C 0.9036 -1.0205 -0.7346
H 0.4565 -0.5403 2.5700
H -1.4851 0.3893 -1.4669
N 2.2221 -2.5759 0.5374
H -2.3765 2.7113 -1.7305
H -0.1803 1.5450 -1.4718
C 1.7316 -2.0172 1.6495
H 2.0791 -2.4389 2.5834
H -2.9326 2.0249 -0.1998
SMILES: CCC(=O)c1ccncc1